Reaction thermochemistry, calculated (gas phase, 298.15 K, ±2 kJ/mol):

| reaction | type | heat of reaction (kJ/mol) | Gibbs energy of reaction (kJ/mol) |
| --- | --- | --- | --- |
| CN(C)C=CC(O)F + O → CN(C)CC(O)C(O)F | addition of water to the C=C bond | -41 | 11 |
| COC(O)C=CCN + Br → COC(O)CC(Br)CN | addition of hydrogen bromide to the C=C bond | -93 | -47 |